Geometry, calculated (gas phase, Å, at the energy minimum)

**N#C[C@H](Nc1ccc(N)cc1)C(=O)O, C9H9N3O2**

23
C9H9N3O2
N -1.24 0.29 4.09
N 1.07 0.02 -1.03
C 0.38 -0.57 -2.14
H -2.20 -0.02 4.15
H 1.55 0.87 -1.31
H 1.76 1.63 0.92
C 0.43 0.10 0.22
C -1.21 -0.64 1.84
N -1.97 0.51 -2.67
O 0.91 -1.30 -4.32
O 2.10 0.42 -3.50
C -0.71 0.25 2.79
H -1.08 -1.41 -0.14
H 0.77 1.76 3.16
C -0.95 0.02 -2.44
H -1.13 1.18 4.54
C 1.25 -0.41 -3.38
H 1.45 -1.12 -5.10
H -2.04 -1.28 2.09
C 0.36 1.07 2.44
C 0.92 0.99 1.17
C -0.65 -0.71 0.57
H 0.23 -1.64 -1.97

Rotational constants (GHz): 1.786, 0.334, 0.305

**O=C(O)NC1CCC1, C5H9NO2**

17
C5H9NO2
C 0.23 -0.04 0.15
H -1.02 0.41 2.95
H 0.60 -0.42 -4.10
H 1.28 -0.33 0.15
H 0.68 -0.07 2.74
C 0.01 1.18 1.07
C 0.62 -0.30 -2.25
H 0.81 1.90 1.17
C -0.24 0.17 2.22
H -0.92 1.69 0.81
C -0.57 -0.89 1.15
O -0.04 -0.17 -3.43
H -1.13 0.31 -1.44
O 1.77 -0.68 -2.17
H -0.26 -1.92 1.31
N -0.18 0.04 -1.22
H -1.63 -0.87 0.89

Rotational constants (GHz): 5.583, 1.042, 1.016

**COC/C(=N/CC(C)C)OC, C8H17NO2**

28
C8H17NO2
C -0.19 2.48 0.28
H -0.00 -1.78 -2.99
H -0.62 1.86 -1.74
H -0.17 3.38 2.26
H -1.15 3.50 -1.37
H 0.54 1.08 1.74
H -0.90 4.40 1.01
C 1.47 -1.92 -0.86
H 2.30 -2.46 -0.39
C -0.79 3.37 1.36
H -1.01 0.65 1.05
H 0.80 2.85 0.02
O 0.60 -2.92 -1.36
H 1.74 -2.89 1.88
H 0.41 -3.56 0.89
H -2.06 2.12 -0.75
H 0.12 -3.04 2.57
C 0.80 -1.00 0.12
H -1.00 -3.20 -2.56
C -0.42 -2.36 -2.17
O 0.30 -1.51 1.28
H -1.78 3.01 1.65
C -0.03 1.07 0.81
H -1.08 -1.71 -1.59
H 1.86 -1.30 -1.66
C 0.67 -2.84 1.66
C -1.05 2.49 -0.97
N 0.65 0.22 -0.17

Rotational constants (GHz): 1.777, 0.553, 0.461

**CC(C)(C)C(=O)CCC=O, C8H14O2**

24
C8H14O2
C 0.07 -0.33 0.60
C -0.67 -1.33 -0.27
H 1.35 1.80 1.74
C 1.92 1.30 0.95
H 0.03 -2.12 -0.52
C 0.99 0.68 -0.08
C -1.88 -1.90 0.45
H -0.58 1.35 -1.45
H 2.56 2.04 0.47
C -2.95 -0.87 0.67
C 1.82 -0.01 -1.17
H -0.49 2.26 0.06
H -0.97 -0.86 -1.20
C 0.10 1.76 -0.71
H 0.73 2.50 -1.19
H 2.49 0.72 -1.63
H 1.20 -0.42 -1.97
H -3.81 -1.19 1.28
H -2.32 -2.72 -0.11
H 2.55 0.55 1.42
O -0.07 -0.34 1.80
O -2.91 0.25 0.21
H 2.43 -0.81 -0.76
H -1.60 -2.30 1.43

Rotational constants (GHz): 2.222, 0.858, 0.831